Conformers, calculated (gas phase, atoms numbered as in the SMILES, hydrogens last, machine-learned potential, ±0.004 eV):

COCc1nccc(C(F)(F)F)n1:

| conformer | shape | relative energy (eV) |
| --- | --- | --- |
| 1 | C1-O2-C3-C4 -74°; O2-C3-C4-N5 176°; C7-C8-C9-F10 -123° | 0.000 |
| 2 | C1-O2-C3-C4 74°; O2-C3-C4-N5 82°; C7-C8-C9-F10 -2° | 0.018 |
| 3 | C1-O2-C3-C4 -177°; O2-C3-C4-N5 -85°; C7-C8-C9-F10 1° | 0.030 |
| 4 | C1-O2-C3-C4 77°; O2-C3-C4-N5 -96°; C7-C8-C9-F10 123° | 0.032 |

CC(=O)CCC(Cl)=C=O:

| conformer | shape | relative energy (eV) |
| --- | --- | --- |
| 1 | C1-C2-C4-C5 -170°; C2-C4-C5-C6 71°; C4-C5-C6-Cl7 74° | 0.000 |
| 2 | C1-C2-C4-C5 -173°; C2-C4-C5-C6 -179°; C4-C5-C6-Cl7 -62° | 0.039 |
| 3 | C1-C2-C4-C5 178°; C2-C4-C5-C6 178°; C4-C5-C6-Cl7 -64° | 0.039 |
| 4 | C1-C2-C4-C5 -175°; C2-C4-C5-C6 -177°; C4-C5-C6-Cl7 64° | 0.042 |
| 5 | C1-C2-C4-C5 178°; C2-C4-C5-C6 180°; C4-C5-C6-Cl7 180° | 0.066 |

CNCNc1cc(C)ccn1:

| conformer | shape | relative energy (eV) |
| --- | --- | --- |
| 1 | C1-N2-C3-N4 -55°; N2-C3-N4-C5 -60°; C3-N4-C5-C6 168° | 0.000 |
| 2 | C1-N2-C3-N4 177°; N2-C3-N4-C5 69°; C3-N4-C5-C6 -169° | 0.047 |
| 3 | C1-N2-C3-N4 56°; N2-C3-N4-C5 59°; C3-N4-C5-C6 27° | 0.048 |
| 4 | C1-N2-C3-N4 -59°; N2-C3-N4-C5 91°; C3-N4-C5-C6 -169° | 0.089 |
| 5 | C1-N2-C3-N4 -76°; N2-C3-N4-C5 96°; C3-N4-C5-C6 -161° | 0.101 |

C=C[C@@H]1CCC[C@@]2(OC(=O)c3nnsn3)[C@@H](CN)CCCC[C@H]12:

| conformer | shape | relative energy (eV) |
| --- | --- | --- |
| 1 | C1-C2-C3-C4 -12°; C6-C7-O8-C9 174°; C7-O8-C9-O10 10°; O8-C9-C11-N12 16°; C7-C16-C17-N18 -63° | 0.000 |
| 2 | C1-C2-C3-C4 -13°; C6-C7-O8-C9 29°; C7-O8-C9-O10 7°; O8-C9-C11-N12 -6°; C7-C16-C17-N18 -162°; C2 on C3 axial; O8 on C7 axial; C16 on C7 equatorial; C22 on C23 equatorial | 0.027 |
| 3 | C1-C2-C3-C4 -119°; C6-C7-O8-C9 168°; C7-O8-C9-O10 17°; O8-C9-C11-N12 17°; C7-C16-C17-N18 -62° | 0.028 |
| 4 | C1-C2-C3-C4 -115°; C6-C7-O8-C9 63°; C7-O8-C9-O10 0°; O8-C9-C11-N12 175°; C7-C16-C17-N18 -165° | 0.072 |
| 5 | C1-C2-C3-C4 -119°; C6-C7-O8-C9 41°; C7-O8-C9-O10 1°; O8-C9-C11-N12 178°; C7-C16-C17-N18 -162°; C2 on C3 axial; O8 on C7 axial; C16 on C7 equatorial; C22 on C23 equatorial | 0.097 |